**Calculated electron affinities of radicals (isolated molecules, 298.15 K, ±1.9 kJ/mol)**

radical: anion | electron affinity (kJ/mol)
- CCC1=C[N]C(C)=N1: CCc1c[n-]c(C)n1 | 223.8
- [NH]c1cocc1C(=O)O: [NH-]c1cocc1C(=O)O | 145.7
- Nc1cocc1C([O])=O: Nc1cocc1C(=O)[O-] | 369.7
- O=C(Br)[CH]C1CO1: O=C(Br)[CH-]C1CO1 | 284.1
- [C]#CCC=C(C)CC#N: [C-]#CCC=C(C)CC#N | 321.4
- C#CCC=C(C)[CH]C#N: C#CCC=C(C)[CH-]C#N | 189.3
- [C]#CC1CCNCC1: [C-]#CC1CCNCC1 | 285.1
- C#CC1CC[N]CC1: C#CC1CC[N-]CC1 | 96.0
- [NH]c1cscc1Cl: [NH-]c1cscc1Cl | 160.2
- [CH2]C(=O)OCOCO: [CH2-]C(=O)OCOCO | 233.2
- CC(=O)OCOC[O]: CC(=O)OCOC[O-] | 263.1
- [C]#CCC(C)C[N+](=O)[O-]: [C-]#CCC(C)C[N+](=O)[O-] | 324.1
- C[N]c1ncno1: C[N-]c1ncno1 | 255.1